Reaction enthalpies from bond strengths (computed, gas phase, 298.15 K, bond dissociation enthalpies in kJ/mol, ±2 kJ/mol):

CC(=O)OC(=O)Cc1ccncc1 + hydrogen bromide (Br) -> BrCc1ccncc1 + CC(=O)OC=O: ΔH 38.3 kJ/mol
  broken: C-C in CC(=O)OC(=O)Cc1ccncc1 327.0, Br-H in hydrogen bromide (Br) 364.7
  formed: C-Br in BrCc1ccncc1 244.5, C-H in CC(=O)OC=O 408.9